Computed tautomers (isolated molecules, 298.15 K, ±4 kJ/mol):

tautomer A	tautomer B	ΔH (A to B) (kJ/mol)	ΔG (A to B) (kJ/mol)	B at equilibrium (%)
CNC1CCCC1S(=O)(=O)Nc1cccnc1NC(O)=NC1CC1	CNC1CCCC1S(=O)(=O)Nc1cccnc1NC(=O)NC1CC1	-77.7	-81.4	>99
CNC1CCCC1S(=O)(=O)Nc1ccc[nH]c1=NC(O)=NC1CC1	CNC1CCCC1S(=O)(=O)Nc1cccnc1NC(=O)NC1CC1	-79.2	-80.4	>99
CNC1CCCC1S(=O)(=O)Nc1cccnc1N=C(O)NC1CC1	CNC1CCCC1S(=O)(=O)Nc1cccnc1NC(=O)NC1CC1	-33.8	-36.2	>99
CNC1CCCC1S(=O)(=O)Nc1ccc[nH]c1=NC(=O)NC1CC1	CNC1CCCC1S(=O)(=O)Nc1cccnc1NC(=O)NC1CC1	-21.0	-20.1	>99
CNC1CCCCC1(C=O)CN=C1CC=CS1	CNC1CCCCC1(C=O)CNc1cccs1	-26.6	-27.0	>99
CNC1CCN(C(C)c2cc[nH]n2)CN1	CNC1CCN(C(C)c2ccn[nH]2)CN1	-4.8	-4.3	85